Computed reaction enthalpies from bond strengths (gas phase, 298.15 K, bond dissociation enthalpies in kcal/mol, from a machine-learned potential, ±0.5 kcal/mol)

COc1nnc(SC)s1 + OO -> CSc1nnc(O)s1 + COO: ΔH -2.7 kcal/mol
  broken: C-O in COc1nnc(SC)s1 104.9, O-O in OO 50.1
  formed: C-O in CSc1nnc(O)s1 113.6, O-O in COO 44.1